## Bond strengths (calculated, isolated molecules, 298.15 K, ±0.5 kcal/mol)

### C=Cc1cnc(C(C)=O)nc1

bond	radicals formed	bond dissociation enthalpy (kcal/mol)
C-C	[CH]=C + CC(=O)c1nc[c]cn1	117.9
C-C	C=Cc1cn[c]nc1 + C[C]=O	91.6
C-C	C=Cc1cnc([C]=O)nc1 + [CH3]	86.3
C-H	[CH]=Cc1cnc(C(C)=O)nc1 + [H]	111.2
C-H	C=[C]c1cnc(C(C)=O)nc1 + [H]	102.2
C-H	C=Cc1[c]nc(C(C)=O)nc1 + [H]	105.0
C-H	[CH2]C(=O)c1ncc(C=C)cn1 + [H]	95.5

### C=Cc1cnc(C(F)(F)F)nc1

bond	radicals formed	bond dissociation enthalpy (kcal/mol)
C-C	[CH]=C + FC(F)(F)c1nc[c]cn1	118.1
C-C	C=Cc1cn[c]nc1 + F[C](F)F	103.9
C-F	C=Cc1cnc([C](F)F)nc1 + [F]	116.2
C-H	[CH]=Cc1cnc(C(F)(F)F)nc1 + [H]	111.2
C-H	C=[C]c1cnc(C(F)(F)F)nc1 + [H]	103.1
C-H	C=Cc1[c]nc(C(F)(F)F)nc1 + [H]	107.6